## Reaction thermochemistry, calculated (gas phase, 298.15 K, machine-learned potential, ±0.5 kcal/mol)

reaction	type	reaction enthalpy (kcal/mol)
imidazole (c1c[nH]cn1) + nitric acid (O[N+](=O)[O-]) = O=[N+]([O-])c1cnc[nH]1 + water (O)	nitration of the aromatic ring with nitric acid	-27.9
imidazole (c1c[nH]cn1) + nitric acid (O[N+](=O)[O-]) = O=[N+]([O-])c1c[nH]cn1 + water (O)	nitration of the aromatic ring with nitric acid	-27.9
imidazole (c1c[nH]cn1) + chlorine (ClCl) = Clc1ncc[nH]1 + hydrogen chloride (Cl)	chlorination of the aromatic ring	-27.3
imidazole (c1c[nH]cn1) + chlorine (ClCl) = Clc1cnc[nH]1 + hydrogen chloride (Cl)	chlorination of the aromatic ring	-25.7